**Bond strengths of Cc1ccc(C(O)C(O)C=O)cc1, computed (gas phase, 298.15 K, ±2 kJ/mol)**

{"bond": "C-C", "radicals_formed": "Cc1ccc([CH]O)cc1 + O=C[CH]O", "bond_dissociation_enthalpy_kj_per_mol": 243}
{"bond": "C-H", "radicals_formed": "Cc1ccc(C(O)[C](O)C=O)cc1 + [H]", "bond_dissociation_enthalpy_kj_per_mol": 340}
{"bond": "C-C", "radicals_formed": "Cc1ccc(C(O)[CH]O)cc1 + [CH]=O", "bond_dissociation_enthalpy_kj_per_mol": 341}
{"bond": "C-H", "radicals_formed": "Cc1ccc([C](O)C(O)C=O)cc1 + [H]", "bond_dissociation_enthalpy_kj_per_mol": 348}
{"bond": "C-O", "radicals_formed": "Cc1ccc([CH]C(O)C=O)cc1 + [OH]", "bond_dissociation_enthalpy_kj_per_mol": 365}
{"bond": "C-H", "radicals_formed": "[CH2]c1ccc(C(O)C(O)C=O)cc1 + [H]", "bond_dissociation_enthalpy_kj_per_mol": 375}
{"bond": "C-O", "radicals_formed": "Cc1ccc(C(O)[CH]C=O)cc1 + [OH]", "bond_dissociation_enthalpy_kj_per_mol": 377}
{"bond": "C-H", "radicals_formed": "Cc1ccc(C(O)C(O)[C]=O)cc1 + [H]", "bond_dissociation_enthalpy_kj_per_mol": 388}
{"bond": "C-C", "radicals_formed": "Cc1cc[c]cc1 + O=CC(O)[CH]O", "bond_dissociation_enthalpy_kj_per_mol": 416}
{"bond": "C-C", "radicals_formed": "[CH3] + O=CC(O)C(O)c1cc[c]cc1", "bond_dissociation_enthalpy_kj_per_mol": 434}
{"bond": "O-H", "radicals_formed": "Cc1ccc(C([O])C(O)C=O)cc1 + [H]", "bond_dissociation_enthalpy_kj_per_mol": 452}
{"bond": "O-H", "radicals_formed": "Cc1ccc(C(O)C([O])C=O)cc1 + [H]", "bond_dissociation_enthalpy_kj_per_mol": 459}
{"bond": "C-H", "radicals_formed": "Cc1c[c]c(C(O)C(O)C=O)cc1 + [H]", "bond_dissociation_enthalpy_kj_per_mol": 469}
{"bond": "C-H", "radicals_formed": "Cc1[c]cc(C(O)C(O)C=O)cc1 + [H]", "bond_dissociation_enthalpy_kj_per_mol": 471}